## Calculated geometry (isolated molecules, Å, at the energy minimum)

### CS(=O)(=O)c1cc(C(F)(F)F)nc(Br)n1, C6H4BrF3N2O2S

Rotational constants (GHz): 0.380, 0.335, 0.191

19
C6H4BrF3N2O2S
C 1.905 -2.237 -1.272
S 2.091 -0.741 -0.365
O 2.851 0.184 -1.144
O 2.464 -1.040 0.983
C 0.417 -0.101 -0.287
C 0.002 0.571 0.855
C -1.277 1.092 0.780
C -1.897 1.865 1.927
F -2.982 1.245 2.380
F -1.036 1.982 2.939
F -2.246 3.086 1.540
N -2.066 0.950 -0.284
C -1.550 0.271 -1.294
Br -2.649 0.034 -2.794
N -0.335 -0.266 -1.366
H 1.282 -2.922 -0.705
H 2.914 -2.629 -1.374
H 1.475 -2.009 -2.241
H 0.635 0.664 1.722

### CSc1cc(Br)nc(Cl)n1, C5H4BrClN2S

Rotational constants (GHz): 0.894, 0.421, 0.287

14
C5H4BrClN2S
C 0.899 -0.560 2.505
S -0.135 0.778 1.893
C -0.219 0.381 0.200
C -0.965 1.209 -0.647
C -0.982 0.836 -1.974
Br -1.945 1.875 -3.213
N -0.351 -0.228 -2.458
C 0.315 -0.925 -1.553
Cl 1.149 -2.312 -2.139
N 0.427 -0.696 -0.252
H 0.426 -1.519 2.321
H 1.875 -0.533 2.031
H 0.994 -0.385 3.573
H -1.488 2.080 -0.286

### CSc1cc(C#N)ncn1, C6H5N3S

Rotational constants (GHz): 2.971, 0.674, 0.551

15
C6H5N3S
C -2.572 0.478 -1.491
S -2.181 -0.037 0.186
C -0.441 -0.038 0.131
C 0.261 -0.392 1.293
C 1.637 -0.377 1.200
C 2.436 -0.725 2.351
N 3.042 -1.010 3.294
N 2.301 -0.051 0.077
C 1.529 0.262 -0.952
N 0.191 0.290 -0.992
H -2.184 -0.238 -2.207
H -2.157 1.461 -1.690
H -3.657 0.511 -1.539
H -0.243 -0.660 2.209
H 2.035 0.528 -1.870

### CSc1cc(C(C)=O)nc(C2CC2)n1, C10H12N2OS

Rotational constants (GHz): 0.732, 0.484, 0.299

26
C10H12N2OS
C 3.633 -0.796 -0.798
S 2.535 -0.426 -2.171
C 1.032 -0.138 -1.329
C -0.098 0.194 -2.085
C -1.258 0.412 -1.375
C -2.525 0.776 -2.107
C -3.754 1.019 -1.282
O -2.514 0.861 -3.316
N -1.326 0.318 -0.037
C -0.195 -0.005 0.585
C -0.247 -0.119 2.054
C 0.959 0.294 2.864
C 0.617 -1.152 2.739
N 0.989 -0.237 -0.006
H 3.693 0.049 -0.120
H 4.606 -0.986 -1.246
H 3.290 -1.675 -0.261
H -0.082 0.279 -3.161
H -3.568 1.821 -0.568
H -3.986 0.133 -0.694
H -4.578 1.272 -1.940
H -1.223 0.075 2.469
H 1.806 0.651 2.299
H 0.769 0.790 3.802
H 1.238 -1.752 2.093
H 0.188 -1.656 3.591

### CSc1cc(Cc2ccccc2)nc(C=O)n1, C13H12N2OS

Rotational constants (GHz): 0.682, 0.238, 0.197

29
C13H12N2OS
C -0.904 -4.944 0.512
S -1.616 -3.692 -0.564
C -1.103 -2.237 0.249
C -1.461 -0.997 -0.301
C -1.047 0.139 0.365
C -1.335 1.521 -0.151
C -0.108 2.131 -0.786
C 0.037 2.147 -2.171
C 1.182 2.675 -2.759
C 2.196 3.193 -1.962
C 2.058 3.182 -0.578
C 0.914 2.654 0.007
N -0.331 0.056 1.503
C -0.048 -1.167 1.929
C 0.754 -1.215 3.197
O 1.096 -2.232 3.741
N -0.392 -2.330 1.367
H 0.177 -4.856 0.531
H -1.199 -5.898 0.082
H -1.295 -4.845 1.519
H -2.038 -0.938 -1.213
H -1.663 2.133 0.689
H -2.144 1.477 -0.880
H -0.753 1.748 -2.795
H 1.278 2.685 -3.835
H 3.086 3.605 -2.416
H 2.842 3.586 0.047
H 0.810 2.636 1.084
H 1.005 -0.217 3.588

### CSc1nc(C#N)cc(C(N)=O)n1, C7H6N4OS

Rotational constants (GHz): 0.828, 0.573, 0.339

19
C7H6N4OS
C -1.389 3.298 -0.508
S -2.097 1.661 -0.281
C -0.655 0.698 -0.119
N 0.539 1.278 -0.197
C 1.592 0.460 -0.061
C 2.894 1.078 -0.144
N 3.949 1.548 -0.207
C 1.477 -0.903 0.149
C 0.174 -1.389 0.210
C -0.046 -2.866 0.438
N -1.340 -3.228 0.475
O 0.901 -3.617 0.570
N -0.891 -0.610 0.079
H -0.774 3.327 -1.401
H -0.798 3.582 0.357
H -2.238 3.968 -0.617
H 2.323 -1.562 0.259
H -1.570 -4.191 0.634
H -2.053 -2.530 0.364